## Bond lengths and angles, calculated (isolated molecules, atoms numbered as in the SMILES, hydrogens last)

### Nc1ccc([C@H]2C=C(CCO)C2)cc1

bond: length (Å)
- N1-C2: 1.398
- C2:C3: 1.397
- C3:C4: 1.386
- C4:C5: 1.396
- C5-C6: 1.501
- C6-C7: 1.519
- C7=C8: 1.343
- C8-C9: 1.487
- C9-C10: 1.526
- C10-O11: 1.416
- C8-C12: 1.517
- C5:C13: 1.392
- C13:C14: 1.390
- C14:C2: 1.394
- C12-C6: 1.572

angle: value (degrees)
- N1-C2-C3: 120.6
- N1-C2-C14: 120.8
- C3-C2-C14: 118.5
- C2-C3-C4: 120.5
- C3-C4-C5: 121.5
- C4-C5-C6: 121.3
- C4-C5-C13: 117.6
- C6-C5-C13: 121.1
- C5-C6-C7: 118.0
- C5-C6-C12: 117.2
- C7-C6-C12: 85.2
- C6-C7-C8: 94.8
- C7-C8-C9: 134.9
- C7-C8-C12: 93.9

### CS[C@H]1C[C@H](OC(=O)c2cnc3c(n2)S[C@H](C(=O)O)CC3)C[C@@H]1S

bond: length (Å)
- C1-S2: 1.802
- S2-C3: 1.801
- C3-C4: 1.527
- C4-C5: 1.524
- C5-O6: 1.445
- O6-C7: 1.331
- C7=O8: 1.208
- C7-C9: 1.494
- C9:C10: 1.390
- C10:N11: 1.332
- N11:C12: 1.333
- C12:C13: 1.408
- C13:N14: 1.328
- C13-S15: 1.760
- S15-C16: 1.816
- C16-C17: 1.511
- C17=O18: 1.203
- C17-O19: 1.346
- C16-C20: 1.524
- C20-C21: 1.522
- C5-C22: 1.543
- C22-C23: 1.535
- C23-S24: 1.806
- C23-C3: 1.529
- N14:C9: 1.331
- C21-C12: 1.498

angle: value (degrees)
- C1-S2-C3: 102.1
- S2-C3-C4: 117.0
- S2-C3-C23: 116.2
- C4-C3-C23: 102.0
- C3-C4-C5: 103.5
- C4-C5-O6: 106.1
- C4-C5-C22: 106.1
- O6-C5-C22: 110.5
- C5-O6-C7: 114.8
- O6-C7-O8: 124.6
- O6-C7-C9: 112.8
- O8-C7-C9: 122.6
- C7-C9-C10: 118.9
- C7-C9-N14: 119.3

### CS[C@H]1C[C@H](OC(=O)c2cnc3c(n2)S[C@@H](C(=O)O)CC3)C[C@@H]1S

bond: length (Å)
- C1-S2: 1.800
- S2-C3: 1.815
- C3-C4: 1.526
- C4-C5: 1.524
- C5-O6: 1.441
- O6-C7: 1.330
- C7=O8: 1.209
- C7-C9: 1.495
- C9:C10: 1.390
- C10:N11: 1.332
- N11:C12: 1.334
- C12:C13: 1.407
- C13:N14: 1.328
- C13-S15: 1.760
- S15-C16: 1.817
- C16-C17: 1.511
- C17=O18: 1.203
- C17-O19: 1.346
- C16-C20: 1.523
- C20-C21: 1.522
- C5-C22: 1.539
- C22-C23: 1.539
- C23-S24: 1.824
- C23-C3: 1.535
- N14:C9: 1.331
- C21-C12: 1.498

angle: value (degrees)
- C1-S2-C3: 99.8
- S2-C3-C4: 108.6
- S2-C3-C23: 111.6
- C4-C3-C23: 103.3
- C3-C4-C5: 104.1
- C4-C5-O6: 107.5
- C4-C5-C22: 106.3
- O6-C5-C22: 112.9
- C5-O6-C7: 114.7
- O6-C7-O8: 124.6
- O6-C7-C9: 112.9
- O8-C7-C9: 122.4
- C7-C9-C10: 118.8
- C7-C9-N14: 119.6

### C(=C/[C@]12CCCCO[C@H]1CCO2)/[C@H]1CCC[C@H]2CCC[C@@H]21

bond: length (Å)
- C1=C2: 1.338
- C2-C3: 1.507
- C3-C4: 1.531
- C4-C5: 1.530
- C5-C6: 1.524
- C6-C7: 1.516
- C7-O8: 1.419
- O8-C9: 1.414
- C9-C10: 1.520
- C10-C11: 1.517
- C11-O12: 1.425
- C1-C13: 1.501
- C13-C14: 1.537
- C14-C15: 1.528
- C15-C16: 1.529
- C16-C17: 1.516
- C17-C18: 1.526
- C18-C19: 1.551
- C19-C20: 1.547
- C20-C21: 1.525
- C9-C3: 1.552
- C21-C13: 1.522
- O12-C3: 1.435
- C21-C17: 1.525

angle: value (degrees)
- C2-C1-C13: 130.6
- C1-C2-C3: 130.1
- C2-C3-C4: 110.0
- C2-C3-C9: 109.4
- C2-C3-O12: 110.9
- C4-C3-C9: 114.0
- C4-C3-O12: 106.8
- C9-C3-O12: 105.6
- C3-C4-C5: 116.3
- C4-C5-C6: 112.8
- C5-C6-C7: 114.0
- C6-C7-O8: 113.3
- C7-O8-C9: 114.4
- O8-C9-C10: 107.9

### C(=C/[C@]12CCCCO[C@H]1CCO2)/[C@@H]1CCC[C@H]2CCC[C@@H]21

bond: length (Å)
- C1=C2: 1.338
- C2-C3: 1.518
- C3-C4: 1.534
- C4-C5: 1.526
- C5-C6: 1.527
- C6-C7: 1.521
- C7-O8: 1.419
- O8-C9: 1.414
- C9-C10: 1.517
- C10-C11: 1.521
- C11-O12: 1.429
- C1-C13: 1.502
- C13-C14: 1.543
- C14-C15: 1.529
- C15-C16: 1.530
- C16-C17: 1.517
- C17-C18: 1.525
- C18-C19: 1.546
- C19-C20: 1.551
- C20-C21: 1.528
- C9-C3: 1.545
- C21-C13: 1.532
- O12-C3: 1.437
- C21-C17: 1.528

angle: value (degrees)
- C2-C1-C13: 128.2
- C1-C2-C3: 129.0
- C2-C3-C4: 110.4
- C2-C3-C9: 109.9
- C2-C3-O12: 107.6
- C4-C3-C9: 118.0
- C4-C3-O12: 106.1
- C9-C3-O12: 104.0
- C3-C4-C5: 114.8
- C4-C5-C6: 114.2
- C5-C6-C7: 112.4
- C6-C7-O8: 111.7
- C7-O8-C9: 113.7
- O8-C9-C10: 106.8

### C(=C/[C@]12CCCCO[C@H]1CCO2)/[C@@H]1CCC[C@@H]2CCC[C@@H]21

bond: length (Å)
- C1=C2: 1.337
- C2-C3: 1.518
- C3-C4: 1.524
- C4-C5: 1.531
- C5-C6: 1.527
- C6-C7: 1.520
- C7-O8: 1.423
- O8-C9: 1.410
- C9-C10: 1.528
- C10-C11: 1.518
- C11-O12: 1.419
- C1-C13: 1.499
- C13-C14: 1.531
- C14-C15: 1.524
- C15-C16: 1.524
- C16-C17: 1.527
- C17-C18: 1.528
- C18-C19: 1.544
- C19-C20: 1.547
- C20-C21: 1.538
- C9-C3: 1.569
- C21-C13: 1.536
- O12-C3: 1.437
- C21-C17: 1.535

angle: value (degrees)
- C2-C1-C13: 127.9
- C1-C2-C3: 126.4
- C2-C3-C4: 113.2
- C2-C3-C9: 110.6
- C2-C3-O12: 110.4
- C4-C3-C9: 111.6
- C4-C3-O12: 106.1
- C9-C3-O12: 104.4
- C3-C4-C5: 114.3
- C4-C5-C6: 114.3
- C5-C6-C7: 115.3
- C6-C7-O8: 114.8
- C7-O8-C9: 114.6
- O8-C9-C10: 108.4